Distorted molecules, calculated positions (Å) and forces (kcal/mol/Å, ±0.2). Atoms in the order of the SMILES, hydrogens last

CC#CC[C@@H](N=O)N(C)C:

Energy above the relaxed shape: 38.3 kcal/mol

{"atoms": ["C", "C", "C", "C", "C", "N", "O", "N", "C", "C", "H", "H", "H", "H", "H", "H", "H", "H", "H", "H", "H", "H"],
 "positions": [[2.122, 1.693, 2.79], [1.507, 1.407, 1.442], [1.192, 1.16, 0.327], [0.697, 0.956, -1.006], [-0.727, 0.398, -1.085], [-1.124, 0.068, -2.564], [-1.763, 0.82, -2.961], [-0.826, -0.789, -0.208], [0.098, -1.838, -0.34], [-2.228, -1.33, -0.195], [1.865, 0.884, 3.439], [3.155, 1.851, 2.713], [1.708, 2.639, 3.2], [1.409, 0.286, -1.578], [0.665, 1.845, -1.614], [-1.447, 1.111, -0.611], [-0.107, -2.655, 0.347], [1.163, -1.498, -0.246], [0.123, -2.255, -1.337], [-2.916, -0.567, 0.026], [-2.265, -2.09, 0.593], [-2.559, -1.842, -1.099]],
 "forces": [[-56.7, 18.4, -27.5], [39.7, 18.4, 72.2], [-20.1, 0.8, -37.6], [5.0, -26.6, -46.1], [13.1, -36.9, 62.7], [231.9, -251.3, 163.3], [-237.5, 267.9, -164.4], [-63.0, 23.5, -6.7], [55.3, -9.5, -22.4], [42.2, -20.8, 7.0], [2.9, -8.5, 13.2], [33.6, -3.5, -4.0], [1.2, -15.6, -4.9], [-18.5, 10.2, 13.5], [6.3, 17.0, 2.2], [8.0, -5.0, -23.1], [0.8, 4.6, 5.3], [-22.1, -3.0, 13.5], [-7.8, -12.9, -14.5], [-18.4, 25.3, 7.7], [-1.6, 5.8, 0.0], [5.6, 1.8, -9.6]]}

CC(C)(C)/C=C/C=N\CCl:

Energy above the relaxed shape: 22.7 kcal/mol

{"atoms": ["C", "C", "C", "C", "C", "C", "C", "N", "C", "Cl", "H", "H", "H", "H", "H", "H", "H", "H", "H", "H", "H", "H", "H", "H"],
 "positions": [[-1.479, 1.295, -1.692], [-1.031, -0.002, -1.01], [-1.89, -0.257, 0.221], [-1.187, -1.165, -1.996], [0.427, 0.129, -0.673], [0.989, 0.055, 0.541], [2.431, 0.21, 0.69], [3.131, 0.207, 1.761], [2.44, 0.079, 3.018], [1.837, -1.593, 3.3], [-2.527, 1.221, -1.984], [-1.369, 2.146, -1.019], [-0.89, 1.489, -2.589], [-1.604, -1.183, 0.72], [-2.936, -0.343, -0.074], [-1.81, 0.56, 0.939], [-2.541, -1.281, -2.399], [-0.58, -1.005, -2.889], [-0.881, -2.106, -1.54], [1.083, 0.302, -1.526], [0.387, -0.136, 1.418], [2.985, 0.344, -0.237], [1.573, 0.734, 3.097], [3.129, 0.274, 3.829]],
 "forces": [[-0.4, 1.3, 0.3], [-9.0, -0.4, -1.9], [0.0, 0.6, 0.8], [-77.7, -4.8, -21.6], [0.7, -1.7, -3.3], [-0.7, -0.5, 2.0], [0.1, 0.2, -1.0], [0.1, -0.2, 0.6], [-0.4, -0.2, 0.3], [0.1, 0.2, -0.2], [0.5, -0.7, 0.1], [0.3, -0.2, 0.1], [0.2, 0.0, 0.0], [0.0, -0.2, 0.1], [0.3, -0.2, -0.3], [0.3, 0.0, -0.2], [98.1, 7.8, 28.6], [-6.4, -0.2, -2.5], [-6.7, -1.3, -1.3], [-0.1, 0.2, 0.2], [0.3, 0.2, -0.6], [0.0, 0.0, 0.1], [0.0, 0.1, 0.0], [0.2, 0.0, 0.0]]}

CP(C)/C=C\C=C\B(O)O:

Energy above the relaxed shape: 3.5 kcal/mol

{"atoms": ["C", "P", "C", "C", "C", "C", "C", "B", "O", "O", "H", "H", "H", "H", "H", "H", "H", "H", "H", "H", "H", "H"],
 "positions": [[0.284, -2.29, 0.945], [-1.139, -1.707, -0.069], [-1.582, -3.293, -0.884], [-0.229, -0.944, -1.449], [0.293, 0.297, -1.425], [0.194, 1.211, -0.302], [0.805, 2.411, -0.255], [0.675, 3.368, 0.958], [1.335, 4.566, 0.897], [-0.086, 2.971, 2.023], [-0.091, -2.915, 1.756], [0.787, -1.429, 1.384], [1.001, -2.858, 0.353], [-2.345, -3.115, -1.641], [-1.997, -3.972, -0.14], [-0.718, -3.765, -1.351], [-0.102, -1.537, -2.349], [0.793, 0.631, -2.222], [-0.419, 0.9, 0.538], [1.414, 2.71, -1.103], [1.23, 5.13, 1.663], [-0.145, 3.601, 2.742]],
 "forces": [[0.2, 0.4, 0.2], [0.4, -0.2, -0.8], [-0.4, 0.3, 0.1], [-1.6, -0.7, 2.5], [-42.1, -27.4, 67.5], [-1.3, -1.1, 1.6], [0.2, 0.1, 0.1], [0.2, 0.2, -0.8], [0.0, 0.0, 0.0], [-0.3, 0.5, 1.2], [0.0, -0.1, 0.0], [-0.2, -0.3, -0.2], [-0.1, 0.1, 0.1], [0.2, 0.0, 0.2], [-0.2, -0.1, 0.0], [0.3, -0.2, -0.1], [0.3, -0.1, -0.5], [44.2, 29.1, -70.7], [0.0, 0.3, 0.4], [0.0, 0.0, 0.0], [0.0, -0.2, 0.0], [0.2, -0.7, -0.7]]}

C=C[C@@H](CC)C[C@H](S)C=C:

Energy above the relaxed shape: 38.2 kcal/mol

{"atoms": ["C", "C", "C", "C", "C", "C", "C", "S", "C", "C", "H", "H", "H", "H", "H", "H", "H", "H", "H", "H", "H", "H", "H", "H", "H", "H"],
 "positions": [[-2.592, 0.766, -0.013], [-1.865, -0.334, -0.119], [-0.445, -0.457, 0.485], [-0.428, -1.609, 1.356], [0.875, -1.816, 2.239], [0.62, -0.595, -0.597], [0.723, 0.569, -1.589], [1.784, 0.239, -2.932], [1.054, 1.764, -0.818], [0.445, 2.937, -0.916], [-2.299, 1.52, 0.617], [-3.635, 0.802, -0.394], [-2.149, -1.088, -0.774], [-0.235, 0.425, 1.024], [-0.641, -2.574, 0.781], [-1.383, -1.534, 2.159], [1.006, -0.902, 2.721], [1.729, -2.096, 1.559], [0.751, -2.631, 2.984], [0.326, -1.609, -1.288], [1.585, -0.874, -0.113], [-0.279, 0.767, -2.059], [2.871, -0.006, -2.257], [2.069, 1.729, -0.348], [0.808, 3.794, -0.241], [-0.518, 3.082, -1.29]],
 "forces": [[-50.8, -34.3, -19.3], [51.9, 32.7, 12.9], [-28.7, 12.2, -53.8], [-41.5, -83.6, 90.8], [-21.6, -43.3, -48.9], [-17.8, -79.4, -50.4], [-49.9, -10.9, 27.9], [2.1, -0.4, -41.0], [54.2, 24.3, -8.4], [27.5, 39.2, 69.3], [15.6, 42.8, 28.6], [22.5, 1.7, 1.3], [-13.5, -36.2, -20.6], [2.9, 27.5, 18.9], [5.6, 28.1, 13.9], [55.4, -3.3, -46.9], [18.6, 32.6, 21.9], [-15.7, 11.0, 21.7], [-1.0, 13.3, -12.7], [18.3, 57.4, 42.7], [-10.2, 13.3, -13.7], [17.3, -11.1, 7.8], [19.7, -4.3, 14.1], [-22.9, 0.5, -1.5], [-9.4, -29.8, -31.0], [-28.7, 0.3, -23.5]]}

O=C(O)/C=C/C(=O)CC(F)(F)F:

Energy above the relaxed shape: 257.1 kcal/mol

{"atoms": ["O", "C", "O", "C", "C", "C", "O", "C", "C", "F", "F", "F", "H", "H", "H", "H", "H"],
 "positions": [[2.931, 0.149, 0.485], [2.707, 0.746, 1.288], [2.898, 1.267, 2.218], [0.834, 0.438, 1.27], [0.356, -0.187, 0.179], [-1.121, -0.193, 0.422], [-1.824, 0.257, 1.442], [-1.881, -1.153, -0.828], [-1.755, -0.341, -1.934], [-2.296, 1.099, -1.986], [-2.44, -1.117, -2.939], [-0.422, -0.185, -2.297], [3.757, 1.441, 2.154], [0.471, 1.218, 2.127], [1.144, -0.773, -0.316], [-1.201, -1.93, -0.88], [-2.89, -1.158, -0.45]],
 "forces": [[266.3, -311.3, -471.1], [-461.2, -18.7, -8.3], [31.4, 236.3, 413.8], [61.7, 104.2, 66.7], [-18.8, 33.1, 102.9], [-88.2, -26.0, 30.8], [83.0, -49.0, -125.6], [-7.2, 91.9, 155.5], [-0.1, 69.5, -137.7], [30.0, -110.0, 9.9], [31.1, 57.6, 15.4], [-57.5, -2.7, -3.7], [168.6, 51.4, 34.8], [-15.5, -56.0, -55.3], [-29.2, 1.6, -17.1], [10.9, -47.5, -5.2], [-5.3, -24.4, -6.0]]}

C=CC[C@@H]1COC(=O)[C@H]1C1CC1:

Energy above the relaxed shape: 10.6 kcal/mol

{"atoms": ["C", "C", "C", "C", "C", "O", "C", "O", "C", "C", "C", "C", "H", "H", "H", "H", "H", "H", "H", "H", "H", "H", "H", "H", "H", "H"],
 "positions": [[1.946, -3.176, -1.007], [1.089, -2.601, -0.164], [0.993, -1.126, 0.069], [-0.353, -0.563, -0.365], [-0.626, -0.709, -1.857], [-1.579, 0.317, -2.18], [-1.545, 1.298, -1.243], [-2.315, 2.361, -1.31], [-0.516, 0.943, -0.175], [-0.907, 1.406, 1.194], [0.163, 1.716, 2.207], [-0.643, 2.825, 1.593], [1.968, -4.247, -1.147], [2.656, -2.586, -1.572], [0.392, -3.224, 0.386], [1.134, -0.908, 1.131], [1.791, -0.615, -0.477], [-1.153, -1.065, 0.188], [0.281, -0.543, -2.442], [-1.059, -1.664, -2.14], [0.413, 1.444, -0.474], [-1.819, 0.964, 1.574], [1.192, 1.61, 1.895], [-0.026, 1.46, 3.239], [-0.162, 3.459, 0.864], [-1.381, 3.32, 2.205]],
 "forces": [[0.3, 0.6, -0.1], [0.1, -0.7, -0.5], [0.4, 1.1, 1.0], [-1.2, -0.3, -0.5], [2.5, -2.4, 1.8], [-5.9, 18.2, 8.6], [-79.9, 101.8, -15.0], [90.4, -125.8, 7.0], [-5.4, 6.5, -1.6], [-0.5, 0.4, 1.2], [1.0, -0.3, 0.4], [-0.1, -0.1, -0.2], [-0.1, -0.1, 0.0], [-0.1, -0.2, 0.2], [-0.2, 0.0, 0.2], [-0.2, -0.1, -0.8], [-0.1, 0.0, 0.1], [-0.1, 0.1, -0.1], [-0.4, 0.6, -0.2], [-0.5, 0.7, -0.3], [0.2, 0.4, -0.2], [0.1, 0.1, -0.3], [-0.2, 0.1, 0.1], [0.1, -0.1, -0.2], [-0.2, -0.1, -0.1], [0.1, -0.2, -0.1]]}